Computed forces (±0.009 eV/Å), one bond to hydrogen stretched or pressed. Atoms in the order of the SMILES, hydrogens last

molecule,bond,relaxed length (Å),length (Å),"force on H, away from its neighbour (eV/Å)",energy above the relaxed shape (eV)
N[C@@H]1C=CCC[C@H]1O,C3–H12,1.084,1.192,-2.713,0.163
CC(=O)[C@@H]1C(=O)N[C@@H]1c1ccccc1,N7–H19,1.007,0.886,8.136,0.429
C=C[C@@H](S/C=C\F)C(=C)C,C2–H13,1.085,1.193,-2.709,0.162